## Calculated reaction thermochemistry (gas phase, 298.15 K, from a machine-learned potential, ±0.6 kcal/mol)

reaction	type	reaction enthalpy (kcal/mol)
O=C1CC1C1CO1 + hydrogen cyanide (C#N) -> N#CC1(O)CC1C1CO1	addition of hydrogen cyanide to the carbonyl group	-26.6
O=C1CC1C1CO1 + chlorine (ClCl) -> O=C1CC1C1OC1Cl + hydrogen chloride (Cl)	chlorination of a saturated carbon	-30.3
O=C1CC1C1CO1 + chlorine (ClCl) -> O=C1C(Cl)C1C1CO1 + hydrogen chloride (Cl)	chlorination of a saturated carbon	-24.7
O=C1CC1C1CO1 + water (O) -> O=C1CC1C(O)CO	opening of the epoxide with water	-24.5
O=C1CC1C1CO1 + hydrogen ([H][H]) -> OC1CC1C1CO1	hydrogenation of the C=O bond	-30.0
O=C1CC1C1CO1 + water (O) -> OC1(O)CC1C1CO1	hydration of the carbonyl group	-17.4
O=C1CC1C1CO1 + hydroxylamine (NO) -> ON=C1CC1C1CO1 + water (O)	oxime formation	-12.3
O=C1CC1C1CO1 + methanol (CO) -> COC1(O)CC1C1CO1	addition of methanol to the carbonyl group	-22.6
NCC(CO)CC(N)=O + chlorine (ClCl) -> NCC(CC(N)=O)C(O)Cl + hydrogen chloride (Cl)	chlorination of a saturated carbon	-33.0
NCC(CO)CC(N)=O -> C=C(CN)CC(N)=O + water (O)	loss of water	10.4
NCC(CO)CC(N)=O + chlorine (ClCl) -> NCC(CO)C(Cl)C(N)=O + hydrogen chloride (Cl)	chlorination of a saturated carbon	-28.9
NCC(CO)CC(N)=O + water (O) -> ammonia (N) + NCC(CO)CC(=O)O	hydrolysis of the C(=O)-N bond	3.1
NCC(CO)CC(N)=O + methane (C) -> CC(CO)CC(N)=O + methylamine (CN)	exchange of groups with methane	7.1
NCC(CO)CC(N)=O + methane (C) -> CC(CN)CC(N)=O + methanol (CO)	exchange of groups with methane	8.5
NCC(CO)CC(N)=O -> NCC(C=O)CC(N)=O + hydrogen ([H][H])	loss of hydrogen from the alcohol	19.5